Bond strengths (computed, gas phase, 298.15 K, some bonds left out, ±0.6 kcal/mol):

**CC(=O)CC1C(=O)NC(=O)C1N**

bond: radicals formed; bond dissociation enthalpy (kcal/mol)
C-C: methyl radical, [CH3] + NC1C(=O)NC(=O)C1C[C]=O; 86.7
C-C: acetyl radical, C[C]=O + [CH2]C1C(=O)NC(=O)C1N; 86.1
C-C: [CH2]C(C)=O + NC1[CH]C(=O)NC1=O; 82.4
C-N: CC(=O)CC1[CH]C(=O)NC1=O + amino radical, [NH2]; 82.5
C-H: [CH2]C(=O)CC1C(=O)NC(=O)C1N + hydrogen atom, [H]; 96.5
C-H: CC(=O)[CH]C1C(=O)NC(=O)C1N + hydrogen atom, [H]; 93.0
C-H: CC(=O)C[C]1C(=O)NC(=O)C1N + hydrogen atom, [H]; 92.3
C-H: CC(=O)CC1[C](N)C(=O)NC1=O + hydrogen atom, [H]; 77.7
N-H: CC(=O)CC1C(=O)NC(=O)C1[NH] + hydrogen atom, [H]; 100.2

**CN(C)C1CC(C(C)(C)C)OC1=O**

C-N: methyl radical, [CH3] + C[N]C1CC(C(C)(C)C)OC1=O; 77.4
C-N: C[N]C + CC(C)(C)C1C[CH]C(=O)O1; 73.2
C-C: CN(C)C1C[CH]OC1=O + tert-butyl radical, C[C](C)C; 87.1
C-C: C[C](C)C1CC(N(C)C)C(=O)O1 + methyl radical, [CH3]; 88.0
C-H: [CH2]N(C)C1CC(C(C)(C)C)OC1=O + hydrogen atom, [H]; 92.8
C-H: CN(C)[C]1CC(C(C)(C)C)OC1=O + hydrogen atom, [H]; 80.1
C-H: CN(C)C1[CH]C(C(C)(C)C)OC1=O + hydrogen atom, [H]; 98.3
C-H: CN(C)C1C[C](C(C)(C)C)OC1=O + hydrogen atom, [H]; 96.1
C-H: [CH2]C(C)(C)C1CC(N(C)C)C(=O)O1 + hydrogen atom, [H]; 101.8

**OCCC1=CC1c1cccs1**

C-O: hydroxyl radical, [OH] + [CH2]CC1=CC1c1cccs1; 96.8
C-C: [CH2]O + [CH2]C1=CC1c1cccs1; 74.7
C-C: [CH2]CO + [C]1=CC1c1cccs1; 100.8
C-C: OCCC1=C[CH]1 + [c]1cccs1; 110.9
O-H: [O]CCC1=CC1c1cccs1 + hydrogen atom, [H]; 107.6
C-H: O[CH]CC1=CC1c1cccs1 + hydrogen atom, [H]; 96.2
C-H: OC[CH]C1=CC1c1cccs1 + hydrogen atom, [H]; 88.3
C-H: OCCC1=[C]C1c1cccs1 + hydrogen atom, [H]; 104.7
C-H: OCCC1=C[C]1c1cccs1 + hydrogen atom, [H]; 91.4
C-H: OCCC1=CC1c1[c]ccs1 + hydrogen atom, [H]; 115.6
C-H: OCCC1=CC1c1c[c]cs1 + hydrogen atom, [H]; 115.2
C-H: OCCC1=CC1c1cc[c]s1 + hydrogen atom, [H]; 117.3

**Oc1c[nH]c2cc(C3CC3)ccc12**

C-O: hydroxyl radical, [OH] + [c]1c[nH]c2cc(C3CC3)ccc12; 112.7
C-C: Oc1c[nH]c2c[c]ccc12 + [CH]1CC1; 112.5
O-H: [O]c1c[nH]c2cc(C3CC3)ccc12 + hydrogen atom, [H]; 74.4
C-H: Oc1[c][nH]c2cc(C3CC3)ccc12 + hydrogen atom, [H]; 111.5
N-H: OC1=C[N]c2cc(C3CC3)ccc21 + hydrogen atom, [H]; 82.8
C-H: Oc1c[nH]c2[c]c(C3CC3)ccc12 + hydrogen atom, [H]; 113.4
C-H: Oc1c[nH]c2cc([C]3CC3)ccc12 + hydrogen atom, [H]; 96.4
C-H: Oc1c[nH]c2cc(C3[CH]C3)ccc12 + hydrogen atom, [H]; 108.1
C-H: Oc1c[nH]c2cc(C3CC3)c[c]c12 + hydrogen atom, [H]; 112.4